Acidities of Cc1nc(N(C)C2CC(Cl)C(NN)CS2)c2cncc(N)c2n1, computed (isolated molecules, 298.15 K, machine-learned potential, ±0.03 eV):

ion formed: atom, deprotonation enthalpy (eV)
Cc1nc(N(C)C2CC(Cl)C(NN)CS2)c2cncc([NH-])c2n1: N, 15.309
Cc1nc(N(C)C2CC(Cl)C([N-]N)CS2)c2cncc(N)c2n1: N, 16.185
Cc1nc(N(C)C2CC(Cl)C(N[NH-])CS2)c2cncc(N)c2n1: N, 16.412